Bond dissociation enthalpy by substituent (computed, gas phase, 298.15 K, from a machine-learned potential, ±0.6 kcal/mol)

| substituent | molecule | product | bond dissociation enthalpy (kcal/mol) |
| --- | --- | --- | --- |
| dimethylphosphino | CP(C)CPC1CCC1 | CP(C)C[P]C1CCC1 + [H] | 79.7 |
| H | CPC1CCC1 | C[P]C1CCC1 + [H] | 79.9 |
| 4-cyanophenyl | N#Cc1ccc(CPC2CCC2)cc1 | N#Cc1ccc(C[P]C2CCC2)cc1 + [H] | 80.5 |
| hydroxymethyl | OCCPC1CCC1 | OCC[P]C1CCC1 + [H] | 80.6 |
| methoxycarbonyl | COC(=O)CPC1CCC1 | COC(=O)C[P]C1CCC1 + [H] | 80.6 |
| carboxy | O=C(O)CPC1CCC1 | O=C(O)C[P]C1CCC1 + [H] | 80.8 |
| benzyl | c1ccc(CCPC2CCC2)cc1 | c1ccc(CC[P]C2CCC2)cc1 + [H] | 81.3 |

| substituent | molecule | product | bond dissociation enthalpy (kcal/mol) |
| --- | --- | --- | --- |
| dimethylamino | CN(C)c1cccc(CCCl)c1 | CN(C)c1[c]c(CCCl)ccc1 + [H] | 111.2 |
| methylthio | CSc1cccc(CCCl)c1 | CSc1[c]c(CCCl)ccc1 + [H] | 112.1 |
| vinyl | C=Cc1cccc(CCCl)c1 | C=Cc1[c]c(CCCl)ccc1 + [H] | 112.2 |
| H | ClCCc1ccccc1 | ClCCc1[c]cccc1 + [H] | 112.7 |
| ethynyl | C#Cc1cccc(CCCl)c1 | C#Cc1[c]c(CCCl)ccc1 + [H] | 114.0 |
| methylsulfonyl | CS(=O)(=O)c1cccc(CCCl)c1 | CS(=O)(=O)c1[c]c(CCCl)ccc1 + [H] | 114.3 |
| chloro | ClCCc1cccc(Cl)c1 | ClCCc1[c]c(Cl)ccc1 + [H] | 114.4 |
| fluoro | Fc1cccc(CCCl)c1 | Fc1[c]c(CCCl)ccc1 + [H] | 115.3 |

| substituent | molecule | product | bond dissociation enthalpy (kcal/mol) |
| --- | --- | --- | --- |
| isopropyl | CC(C)c1c[nH]c2cc(-c3ccccc3)ccc12 | CC(C)c1c[nH]c2cc(-c3ccccc3)[c]cc12 + [H] | 112.7 |
| dimethylamino | CN(C)c1c[nH]c2cc(-c3ccccc3)ccc12 | CN(C)c1c[nH]c2cc(-c3ccccc3)[c]cc12 + [H] | 112.8 |
| ethyl | CCc1c[nH]c2cc(-c3ccccc3)ccc12 | CCc1c[nH]c2cc(-c3ccccc3)[c]cc12 + [H] | 112.8 |
| mercapto | Sc1c[nH]c2cc(-c3ccccc3)ccc12 | Sc1c[nH]c2cc(-c3ccccc3)[c]cc12 + [H] | 112.9 |
| ethynyl | C#Cc1c[nH]c2cc(-c3ccccc3)ccc12 | C#Cc1c[nH]c2cc(-c3ccccc3)[c]cc12 + [H] | 112.9 |
| amino | Nc1c[nH]c2cc(-c3ccccc3)ccc12 | Nc1c[nH]c2cc(-c3ccccc3)[c]cc12 + [H] | 112.9 |
| methoxy | COc1c[nH]c2cc(-c3ccccc3)ccc12 | COc1c[nH]c2cc(-c3ccccc3)[c]cc12 + [H] | 113.0 |
| hydroxy | Oc1c[nH]c2cc(-c3ccccc3)ccc12 | Oc1c[nH]c2cc(-c3ccccc3)[c]cc12 + [H] | 113.1 |